Computed conformers (isolated molecules, atoms numbered as in the SMILES, hydrogens last, ±0.1 kcal/mol)

**CC(C)COCOC[SiH3]**

conformer  shape                                                                                      relative energy (kcal/mol)
1          C1-C2-C4-O5 -61°; C2-C4-O5-C6 174°; C4-O5-C6-O7 -67°; O5-C6-O7-C8 -64°; C6-O7-C8-Si9 174°  0.00
2          C1-C2-C4-O5 -60°; C2-C4-O5-C6 -179°; C4-O5-C6-O7 69°; O5-C6-O7-C8 66°; C6-O7-C8-Si9 -177°  0.22
3          C1-C2-C4-O5 -61°; C2-C4-O5-C6 179°; C4-O5-C6-O7 67°; O5-C6-O7-C8 65°; C6-O7-C8-Si9 -178°   0.32
4          C1-C2-C4-O5 60°; C2-C4-O5-C6 97°; C4-O5-C6-O7 -70°; O5-C6-O7-C8 -67°; C6-O7-C8-Si9 174°    0.71
5          C1-C2-C4-O5 178°; C2-C4-O5-C6 -86°; C4-O5-C6-O7 -70°; O5-C6-O7-C8 -65°; C6-O7-C8-Si9 180°  1.14

**CC(C)COCOCc1ccc(C#N)cc1**

conformer  shape                                                                                      relative energy (kcal/mol)
1          C1-C2-C4-O5 -174°; C2-C4-O5-C6 167°; C4-O5-C6-O7 -71°; O5-C6-O7-C8 -63°; C6-O7-C8-C9 88°   0.00
2          C1-C2-C4-O5 -62°; C2-C4-O5-C6 172°; C4-O5-C6-O7 72°; O5-C6-O7-C8 67°; C6-O7-C8-C9 -91°     0.63
3          C1-C2-C4-O5 -175°; C2-C4-O5-C6 -174°; C4-O5-C6-O7 69°; O5-C6-O7-C8 63°; C6-O7-C8-C9 68°    0.75
4          C1-C2-C4-O5 175°; C2-C4-O5-C6 175°; C4-O5-C6-O7 -68°; O5-C6-O7-C8 -63°; C6-O7-C8-C9 -177°  0.79